Calculated bond strengths (gas phase, 298.15 K, from a machine-learned potential, ±0.02 eV)

CC(=O)CCN(C=O)CF

bond: radicals formed | bond dissociation enthalpy (eV)
C-F: [CH2]N(C=O)CCC(C)=O + [F] | 4.795
C-N: CC(=O)CC[N]C=O + [CH2]F | 4.386
C-H: CC(=O)CCN([CH]F)C=O + [H] | 4.381
C-N: [CH2]CC(C)=O + O=C[N]CF | 4.289
C-H: CC(=O)C[CH]N(C=O)CF + [H] | 4.210
C-H: [CH2]C(=O)CCN(C=O)CF + [H] | 4.181
C-N: CC(=O)CC[N]CF + [CH]=O | 4.181
C-H: CC(=O)CCN([C]=O)CF + [H] | 4.121
C-H: CC(=O)[CH]CN(C=O)CF + [H] | 4.095
C-C: C[C]=O + [CH2]CN(C=O)CF | 3.744
C-C: [CH3] + O=[C]CCN(C=O)CF | 3.728
C-C: [CH2]C(C)=O + [CH2]N(C=O)CF | 3.537

CC(=O)CCN(C=O)CO

O-H: CC(=O)CCN(C=O)C[O] + [H] | 4.662
C-N: CC(=O)CC[N]C=O + [CH2]O | 4.244
C-H: CC(=O)C[CH]N(C=O)CO + [H] | 4.236
C-N: [CH2]CC(C)=O + O=C[N]CO | 4.222
C-N: CC(=O)CC[N]CO + [CH]=O | 4.210
C-H: [CH2]C(=O)CCN(C=O)CO + [H] | 4.185
C-H: CC(=O)CCN([C]=O)CO + [H] | 4.132
C-O: [CH2]N(C=O)CCC(C)=O + [OH] | 4.069
C-H: CC(=O)CCN([CH]O)C=O + [H] | 4.058
C-H: CC(=O)[CH]CN(C=O)CO + [H] | 4.052
C-C: C[C]=O + [CH2]CN(C=O)CO | 3.780
C-C: [CH3] + O=[C]CCN(C=O)CO | 3.777
C-C: [CH2]C(C)=O + [CH2]N(C=O)CO | 3.521